Electron affinities of radicals (calculated, isolated molecules, 298.15 K, from a machine-learned potential, ±0.5 kcal/mol)

{"radical": "[CH2]C(=O)Nc1cnccc1SC", "anion": "[CH2-]C(=O)Nc1cnccc1SC", "electron_affinity_kcal_per_mol": 50.2}
{"radical": "[CH2]S(=O)(=O)c1cnccc1SC", "anion": "[CH2-]S(=O)(=O)c1cnccc1SC", "electron_affinity_kcal_per_mol": 59.8}
{"radical": "CSc1ccncc1[N]C(C)=O", "anion": "CSc1ccncc1[N-]C(C)=O", "electron_affinity_kcal_per_mol": 66.8}